## Geometry and vibrations of COCC[C@H](C)Br, C5H11BrO (calculated, isolated molecules, Å, at the energy minimum)

Frequencies (harmonic, cm-1): 42, 86, 117, 188, 241, 247, 286, 308, 362, 376, 547, 574, 832, 866, 967, 1010, 1043, 1086, 1130, 1153, 1175, 1186, 1208, 1249, 1272, 1307, 1337, 1406, 1417, 1429, 1466, 1482, 1494, 1500, 1503, 1512, 1529, 2989, 2998, 3025, 3036, 3040, 3054, 3086, 3110, 3131, 3140, 3144
Zero-point energy: 411 kJ/mol
Entropy at 298.15 K (vibrations below 60 cm^-1 counted as 60): 398.4 J/(mol K)
Rotational constants (GHz): 2.579, 0.929, 0.760

18
COCC[C@H](C)Br C5H11BrO
C -0.5991 -0.3621 2.8414
O 0.0678 -0.0816 1.6329
C -0.7747 0.5942 0.7237
C -0.0139 0.7954 -0.5658
C 0.4318 -0.4913 -1.2324
C 1.3078 -0.2489 -2.4406
Br -1.1438 -1.5245 -1.7976
H -0.9349 0.5584 3.3287
H 0.1041 -0.8743 3.4916
H -1.4676 -1.0047 2.6707
H -1.0738 1.5639 1.1388
H -1.6824 0.0073 0.5460
H 0.8876 1.3757 -0.3498
H -0.6221 1.3754 -1.2622
H 0.9174 -1.1406 -0.5103
H 0.7938 0.3780 -3.1679
H 2.2182 0.2628 -2.1244
H 1.5839 -1.1831 -2.9229